Geometry (calculated, gas phase, Å, at the energy minimum):

O=C(O)/C=C/[C@@H]1C[C@H]1Cc1ccccc1, C13H14O2:

29
O=C(O)/C=C/[C@@H]1C[C@H]1Cc1ccccc1 C13H14O2
O 2.362 -3.661 3.199
C 1.183 -3.643 3.455
O 0.669 -4.284 4.529
C 0.135 -2.957 2.684
C 0.463 -2.261 1.591
C -0.478 -1.535 0.741
C -0.184 -1.441 -0.746
C -0.034 -0.232 0.112
C -1.024 0.903 -0.005
C -0.611 1.888 -1.066
C 0.191 2.982 -0.742
C 0.626 3.863 -1.726
C 0.263 3.660 -3.052
C -0.539 2.574 -3.387
C -0.972 1.696 -2.399
H 1.419 -4.701 4.971
H -0.883 -3.041 3.035
H 1.513 -2.230 1.312
H -1.521 -1.595 1.023
H 0.705 -1.938 -1.104
H -1.034 -1.486 -1.412
H 0.981 0.071 0.337
H -2.008 0.491 -0.242
H -1.111 1.412 0.957
H 0.474 3.146 0.291
H 1.245 4.707 -1.457
H 0.600 4.343 -3.819
H -0.830 2.413 -4.415
H -1.599 0.855 -2.665

Rotational constants (GHz): 2.035, 0.180, 0.176

O=C(O)/C=C\[C@@H]1C[C@@H]1Cc1ccccc1, C13H14O2:

29
O=C(O)/C=C\[C@@H]1C[C@@H]1Cc1ccccc1 C13H14O2
O 0.767 -2.028 -2.307
C 0.522 -1.031 -2.945
O 1.191 -0.730 -4.080
C -0.472 0.005 -2.630
C -1.372 -0.089 -1.638
C -1.586 -1.224 -0.734
C -2.853 -1.263 0.091
C -1.553 -0.997 0.773
C -1.248 0.357 1.356
C 0.225 0.679 1.464
C 1.194 -0.013 0.738
C 2.539 0.333 0.845
C 2.935 1.372 1.676
C 1.976 2.065 2.409
C 0.636 1.717 2.303
H 1.828 -1.444 -4.209
H -0.441 0.889 -3.248
H -2.024 0.766 -1.498
H -1.174 -2.164 -1.059
H -3.532 -0.429 -0.023
H -3.328 -2.222 0.228
H -1.126 -1.827 1.320
H -1.695 0.421 2.351
H -1.738 1.131 0.760
H 0.908 -0.824 0.082
H 3.275 -0.217 0.275
H 3.979 1.638 1.758
H 2.272 2.872 3.065
H -0.106 2.257 2.879

Rotational constants (GHz): 0.790, 0.438, 0.315

O=C(O)/C=C\[C@@H]1C[C@H]1Cc1ccccc1, C13H14O2:

29
O=C(O)/C=C\[C@@H]1C[C@H]1Cc1ccccc1 C13H14O2
O 1.286 1.766 2.077
C 0.536 2.698 1.903
O 0.204 3.537 2.910
C -0.140 3.087 0.658
C 0.057 2.495 -0.531
C 0.963 1.393 -0.848
C 1.450 1.249 -2.277
C 0.445 0.286 -1.746
C 0.837 -1.136 -1.425
C -0.091 -1.775 -0.423
C -0.112 -1.344 0.906
C -0.988 -1.917 1.819
C -1.858 -2.928 1.420
C -1.845 -3.362 0.100
C -0.967 -2.786 -0.813
H 0.676 3.216 3.689
H -0.840 3.904 0.742
H -0.527 2.871 -1.366
H 1.642 1.090 -0.068
H 2.465 0.902 -2.407
H 1.123 1.992 -2.990
H -0.573 0.411 -2.095
H 1.860 -1.137 -1.042
H 0.841 -1.728 -2.343
H 0.555 -0.555 1.231
H -0.990 -1.576 2.845
H -2.536 -3.375 2.133
H -2.515 -4.149 -0.219
H -0.958 -3.129 -1.840

Rotational constants (GHz): 0.842, 0.386, 0.289

O=C(O)/C=C/[C@@H]1C[C@H]1c1ccccc1, C12H12O2:

26
O=C(O)/C=C/[C@@H]1C[C@H]1c1ccccc1 C12H12O2
O 0.551 -2.483 -4.264
C -0.525 -2.437 -3.720
O -1.542 -3.258 -4.063
C -0.912 -1.524 -2.633
C -0.029 -0.636 -2.165
C -0.288 0.314 -1.087
C 0.424 1.642 -1.095
C 0.837 0.605 -0.098
C 0.523 0.732 1.345
C -0.580 1.453 1.809
C -0.855 1.532 3.168
C -0.032 0.894 4.090
C 1.068 0.174 3.640
C 1.341 0.095 2.279
H -1.203 -3.817 -4.773
H -1.916 -1.605 -2.241
H 0.959 -0.623 -2.617
H -1.281 0.298 -0.658
H 1.093 1.837 -1.920
H -0.120 2.501 -0.732
H 1.765 0.092 -0.308
H -1.233 1.959 1.109
H -1.713 2.095 3.508
H -0.246 0.957 5.147
H 1.716 -0.326 4.346
H 2.197 -0.469 1.933

Rotational constants (GHz): 1.782, 0.246, 0.241

O=C(O)/C=C\[C@@H]1C[C@@H]1c1ccccc1, C12H12O2:

26
O=C(O)/C=C\[C@@H]1C[C@@H]1c1ccccc1 C12H12O2
O -3.430 1.949 0.638
C -2.684 2.081 1.579
O -2.900 3.019 2.530
C -1.464 1.315 1.874
C -1.009 0.287 1.141
C -1.605 -0.289 -0.064
C -1.439 -1.781 -0.281
C -0.669 -0.838 -1.139
C 0.808 -0.690 -1.015
C 1.626 -1.763 -0.666
C 3.006 -1.603 -0.573
C 3.584 -0.367 -0.831
C 2.776 0.711 -1.183
C 1.400 0.549 -1.273
H -3.708 3.478 2.268
H -0.918 1.628 2.751
H -0.088 -0.179 1.476
H -2.518 0.164 -0.410
H -0.895 -2.318 0.483
H -2.274 -2.312 -0.710
H -1.050 -0.693 -2.141
H 1.182 -2.730 -0.472
H 3.627 -2.445 -0.302
H 4.655 -0.242 -0.759
H 3.217 1.677 -1.382
H 0.770 1.389 -1.535

Rotational constants (GHz): 1.427, 0.343, 0.307

O=C(O)/C=C\[C@@H]1C[C@H]1c1ccccc1, C12H12O2:

26
O=C(O)/C=C\[C@@H]1C[C@H]1c1ccccc1 C12H12O2
O -2.124 1.103 2.365
C -1.894 2.285 2.269
O -2.748 3.218 2.749
C -0.719 2.925 1.657
C 0.297 2.262 1.084
C 0.459 0.817 0.927
C 1.859 0.255 0.962
C 1.139 0.329 -0.348
C 0.640 -0.889 -1.030
C 0.644 -0.943 -2.424
C 0.182 -2.068 -3.098
C -0.296 -3.160 -2.384
C -0.306 -3.117 -0.993
C 0.158 -1.993 -0.322
H -3.487 2.728 3.129
H -0.703 4.004 1.692
H 1.105 2.864 0.678
H -0.334 0.196 1.308
H 1.983 -0.721 1.407
H 2.672 0.946 1.130
H 1.466 1.112 -1.020
H 1.013 -0.094 -2.985
H 0.195 -2.089 -4.178
H -0.659 -4.035 -2.904
H -0.679 -3.960 -0.429
H 0.136 -1.977 0.760

Rotational constants (GHz): 1.418, 0.316, 0.290